Computed vibrations (gas phase, harmonic):

O=C1NC(=O)[C@@H](c2cccs2)[C@@H]1O, C8H7NO3S:

Vibrational wavenumbers, cm⁻¹: 14, 43, 83, 129, 135, 220, 272, 298, 336, 371, 426, 497, 518, 571, 607, 625, 633, 661, 666, 710, 745, 752, 791, 842, 875, 906, 917, 950, 1062, 1070, 1100, 1125, 1177, 1220, 1224, 1243, 1269, 1313, 1344, 1368, 1386, 1397, 1431, 1486, 1588, 1810, 1855, 3001, 3058, 3213, 3229, 3257, 3616, 3788
Zero-point energy: 378.2 kJ/mol
Entropy at 298.15 K (vibrations below 60 cm^-1 counted as 60): 443.1 J/(mol K)
Rotational constants (GHz): 1.394, 0.487, 0.434

O=C1NC(=O)[C@@H](c2cccs2)[C@H]1O, C8H7NO3S:

Vibrational wavenumbers, cm⁻¹: 28, 50, 89, 128, 148, 234, 266, 267, 320, 396, 435, 502, 537, 560, 577, 633, 640, 665, 692, 710, 746, 770, 796, 841, 866, 897, 915, 924, 1012, 1063, 1101, 1157, 1187, 1207, 1226, 1232, 1277, 1319, 1344, 1364, 1394, 1404, 1415, 1482, 1582, 1810, 1855, 2992, 3116, 3213, 3229, 3257, 3618, 3772
Zero-point energy: 378.4 kJ/mol
Entropy at 298.15 K (vibrations below 60 cm^-1 counted as 60): 441.0 J/(mol K)
Rotational constants (GHz): 1.173, 0.606, 0.530

O=C1NC(=O)[C@@H](c2ccco2)[C@H]1c1cccs1, C12H9NO3S:

Vibrational wavenumbers, cm⁻¹: 31, 35, 43, 73, 99, 117, 144, 176, 245, 275, 302, 336, 428, 479, 525, 564, 581, 606, 624, 635, 638, 658, 691, 708, 746, 754, 766, 781, 822, 844, 862, 879, 881, 890, 900, 919, 934, 954, 1025, 1036, 1064, 1096, 1100, 1149, 1179, 1186, 1208, 1219, 1260, 1276, 1286, 1321, 1344, 1366, 1379, 1394, 1422, 1482, 1550, 1584, 1648, 1808, 1849, 3032, 3120, 3219, 3233, 3257, 3261, 3271, 3295, 3624
Zero-point energy: 499.4 kJ/mol
Entropy at 298.15 K (vibrations below 60 cm^-1 counted as 60): 499.1 J/(mol K)
Rotational constants (GHz): 0.609, 0.426, 0.324

O=C1NC(=O)[C@@H](c2ccncc2)[C@@H]1CCO, C11H12N2O3:

Vibrational wavenumbers, cm⁻¹: 20, 32, 72, 79, 127, 145, 149, 197, 247, 273, 294, 341, 382, 413, 425, 480, 518, 585, 592, 625, 643, 653, 677, 690, 731, 757, 808, 826, 874, 880, 912, 941, 959, 979, 1003, 1005, 1010, 1067, 1092, 1105, 1110, 1136, 1179, 1198, 1212, 1241, 1245, 1260, 1269, 1302, 1341, 1351, 1366, 1378, 1382, 1393, 1398, 1433, 1448, 1483, 1529, 1534, 1611, 1649, 1797, 1842, 3032, 3034, 3049, 3066, 3083, 3100, 3170, 3174, 3187, 3193, 3623, 3806
Zero-point energy: 587.4 kJ/mol
Entropy at 298.15 K (vibrations below 60 cm^-1 counted as 60): 492.1 J/(mol K)
Rotational constants (GHz): 0.926, 0.376, 0.315